# Isomers, computed (gas phase, 298.15 K)

## C4H11NOS (±0.17 kcal/mol)

isomer	relative enthalpy (kcal/mol)
C[C@H](N)C[S@@](C)=O	0.0
C[C@H](N)C[S@](C)=O	0.6

## C12H18N2O2 (±0.7 kcal/mol)

isomer	relative enthalpy (kcal/mol)
CCOC(=O)[C@H]1CCCc2c(cnn2C)C1	0.0
COC(=O)c1cc(C)cc(C(C)C)c1NN	11.5
N#C[C@H]1CCCOC[C@@H]1C(=O)NC1CCC1	21.7
CCOc1ccc(C)c(/C=N/O)c1CNC	49.8

## C5H8O4 (±0.4 kcal/mol)

isomer	relative enthalpy (kcal/mol)
C[C@H](O)C(=O)OCC=O	0.0
CCOC(=O)[C@H](O)C=O	0.8
C=C[C@H](O)C(=O)OCO	6.1
C=CCOC(=O)C(O)O	8.6
O=C(CO)[C@H](O)[C@H]1CO1	31.8

## C9H12O (±0.2 kcal/mol)

isomer	relative enthalpy (kcal/mol)
C=CCC1=C[C@H]([C@@H]2CO2)C1	0.0
C=CCC1=C[C@H]([C@H]2CO2)C1	0.1

## C7H10O4 (±0.5 kcal/mol)

isomer	relative enthalpy (kcal/mol)
O=CCC(=O)C(=O)CCCO	0.0
C=C[C@H](CO)OC(=O)CC=O	2.5

## C8H8N6OS (±0.7 kcal/mol)

isomer	relative enthalpy (kcal/mol)
C[C@H](C(=O)Nc1cncnc1)c1nnsn1	0.0
CSc1ccc(NC(=O)c2nnc[nH]2)nn1	5.9
C=C(/C=N/c1cnns1)c1cn[nH]c1NO	80.7
CCNc1ncc(S)n1C#Cc1nnno1	86.7

## C4H7ClS2 (±0.3 kcal/mol)

isomer	relative enthalpy (kcal/mol)
ClC[C@H]1CSCS1	0.0
Cl[C@H]1CCSCS1	1.1
CSC(=S)CCCl	5.8

## C13H11F3O (±0.3 kcal/mol)

isomer	relative enthalpy (kcal/mol)
CC#C/C=C\[C@H](O)c1ccc(C(F)(F)F)cc1	0.0
CC#C/C=C/[C@H](O)c1ccc(C(F)(F)F)cc1	0.8